Distorted molecules: calculated forces (eV/Å, ±0.009) and positions (Å); atoms in the order of the SMILES, hydrogens last

COC(=O)[C@@H](F)Cl:

Energy above the relaxed shape: 3.809 eV

11
forces, positions
C -2.524 12.882 -1.257 -0.060 -1.354 1.511
O 2.724 3.964 -1.810 -0.526 -0.828 0.186
C 2.145 -1.967 3.653 0.362 0.375 -0.266
O -4.299 -0.419 -3.040 1.410 0.602 0.406
C 1.192 -3.211 1.386 -0.140 1.160 -1.564
F -1.860 0.235 -0.051 -0.549 0.115 -2.363
Cl -0.260 -0.194 -0.592 -1.237 2.391 -1.030
H -7.022 -7.590 1.933 -0.699 -1.996 1.494
H -1.429 -1.809 0.087 0.038 -0.393 2.139
H 10.413 -3.474 -0.941 0.822 -1.539 1.472
H 0.918 1.583 0.633 0.653 1.451 -2.213

Bond to hydrogen, length, relaxed length, force on H away from its neighbour:
C1–H8 0.906 1.082 10.295
C1–H9 1.152 1.086 -1.583
C1–H10 0.902 1.087 10.935
C5–H11 1.065 1.085 0.730

N#Cc1ccc(-c2c[nH]c(=O)nc2N)cc1:

Energy above the relaxed shape: 3.006 eV

24
forces, positions
N -0.007 -0.030 -0.034 0.904 4.011 4.082
C 0.006 0.025 0.040 0.699 3.201 3.279
C 0.007 0.002 -0.006 0.447 2.198 2.286
C -0.013 0.030 0.015 -0.789 2.152 1.640
C -0.009 -0.006 -0.023 -1.022 1.188 0.671
C 0.075 0.044 0.015 -0.041 0.247 0.341
C 0.824 -0.170 -0.913 -0.324 -0.801 -0.658
C -0.564 -0.762 -0.369 -1.448 -1.557 -0.585
N 0.405 0.939 0.739 -1.693 -2.521 -1.495
C -5.356 -4.059 0.121 -0.817 -2.827 -2.556
O -3.064 -3.171 -0.762 -1.100 -3.739 -3.301
N 8.428 9.938 3.814 0.229 -2.321 -2.928
C 0.245 -1.664 -2.136 0.536 -1.098 -1.784
N -1.235 -1.122 -0.455 1.669 -0.373 -1.959
C -0.034 0.016 -0.022 1.192 0.303 1.002
C 0.035 -0.004 0.002 1.438 1.270 1.964
H 0.006 -0.018 -0.011 -1.550 2.878 1.889
H -0.011 0.004 0.000 -1.970 1.170 0.152
H -0.010 0.008 0.004 -2.175 -1.434 0.206
H 0.074 -0.075 -0.126 -2.509 -3.105 -1.430
H 0.125 -0.013 -0.052 2.139 -0.507 -2.836
H 0.071 0.101 0.147 1.772 0.507 -1.491
H 0.017 -0.017 0.011 1.953 -0.430 0.773
H -0.011 0.002 -0.001 2.390 1.304 2.475

Bond to hydrogen, length, relaxed length, force on H away from its neighbour:
C4–H17 1.081 1.081 -0.019
C5–H18 1.081 1.081 0.010
C8–H19 1.081 1.081 0.011
N9–H20 1.006 1.006 -0.025
N14–H21 1.004 1.004 0.106
N14–H22 1.002 1.002 0.165
C15–H23 1.081 1.081 0.021
C16–H24 1.081 1.081 -0.010

O=CCOCOCCCl:

Energy above the relaxed shape: 0.974 eV

18
forces, positions
O -0.278 0.039 -0.073 -1.399 -1.252 0.928
C 0.000 0.723 -0.885 -0.511 -1.299 1.737
C -0.298 -0.891 1.891 0.410 -0.172 2.096
O -0.454 1.625 -0.527 0.187 1.018 1.473
C -0.463 -2.526 -1.561 1.008 1.288 0.388
O -1.667 3.300 0.473 0.831 0.249 -0.684
C -1.283 -6.820 4.536 -0.412 0.632 -1.394
C -0.108 -0.403 0.885 -0.737 -0.558 -2.274
Cl 0.685 -0.242 -0.907 0.476 -0.662 -3.529
H 0.162 -0.945 0.628 -0.294 -2.202 2.274
H 0.490 -0.103 -0.149 1.423 -0.538 1.988
H 0.221 0.193 -1.032 0.249 -0.068 3.215
H 1.705 0.030 0.802 2.013 1.098 0.600
H -0.528 -0.075 -0.027 0.881 2.304 0.034
H 1.224 0.147 -0.754 -1.272 0.666 -0.641
H 0.872 5.077 -2.952 -0.382 1.454 -1.900
H 0.224 -0.291 0.482 -1.697 -0.424 -2.791
H -0.501 1.162 -0.831 -0.653 -1.502 -1.654

Bond to hydrogen, length, relaxed length, force on H away from its neighbour:
C2–H10 1.073 1.107 1.143
C3–H11 1.082 1.097 0.508
C3–H12 1.135 1.094 -1.031
C5–H13 1.045 1.092 1.798
C5–H14 1.083 1.091 0.000
C7–H15 1.144 1.091 -1.413
C7–H16 0.966 1.093 5.895
C8–H17 1.099 1.085 -0.458
C8–H18 1.133 1.085 -1.461

C#CCN(C=O)C[S@@](C)=O:

Energy above the relaxed shape: 2.690 eV

19
forces, positions
C 0.712 10.150 -3.039 -1.470 2.556 -1.644
C -1.024 -12.419 2.696 -1.667 1.486 -1.348
C 2.323 1.315 2.541 -1.717 -0.021 -0.979
N -5.859 6.778 5.676 -0.253 -0.689 -0.908
C 2.284 -3.576 -4.869 0.066 -1.467 -1.804
O 0.746 -1.357 -1.048 1.208 -1.895 -1.836
C -4.527 1.777 -0.759 0.724 -0.192 0.111
S 3.835 -2.865 0.121 0.452 -0.983 1.660
C -1.143 -6.925 2.457 1.751 0.000 2.525
O -2.307 1.475 0.464 -0.856 -0.746 2.199
H 0.502 -0.422 0.353 -1.585 3.559 -2.017
H 0.152 0.344 0.022 -2.347 -0.656 -1.601
H -0.147 -0.188 -1.539 -2.007 -0.050 0.121
H 0.605 -0.290 0.310 -0.731 -1.639 -2.574
H 0.478 -0.347 -0.816 0.447 0.862 0.352
H 2.827 -0.254 -0.167 1.585 -0.355 -0.422
H 0.528 1.417 -2.159 1.630 -0.525 3.598
H -0.679 4.807 0.022 1.457 0.934 2.585
H 0.693 0.581 -0.270 2.660 -0.369 2.099

Bond to hydrogen, length, relaxed length, force on H away from its neighbour:
C1–H11 1.076 1.062 -0.569
C3–H12 1.089 1.090 -0.301
C3–H13 1.138 1.089 -1.445
C5–H14 1.121 1.098 -0.598
C7–H15 1.116 1.092 -0.623
C7–H16 1.026 1.089 2.500
C9–H17 1.201 1.087 -2.602
C9–H18 0.981 1.089 4.781
C9–H19 1.070 1.091 0.496

C=C[C@@H](CCl)C[C@@H](C=C)[C@H]1CO1:

Energy above the relaxed shape: 1.598 eV

27
forces, positions
C -4.826 4.347 1.934 -0.944 1.787 2.178
C 1.810 -6.989 0.284 -0.366 0.677 2.157
C -0.394 -2.032 1.438 0.841 0.331 1.296
C 0.931 -1.030 -1.263 2.008 -0.004 2.249
Cl -0.155 0.672 -0.626 1.810 -1.506 3.292
C 0.148 2.858 2.998 0.574 -0.905 0.234
C 3.759 -2.163 -4.441 -0.506 -0.419 -0.699
C -1.648 1.274 0.658 0.059 0.689 -1.600
C -1.228 -1.067 1.774 -0.533 1.907 -1.692
C 0.340 2.105 4.080 -0.799 -1.709 -1.606
C -1.436 -4.176 -2.517 -1.121 -1.587 -2.949
O -0.013 0.559 -0.651 0.181 -2.126 -2.499
H 1.913 -0.160 -1.221 -1.894 1.949 2.833
H 0.306 1.031 -0.651 -0.629 2.597 1.588
H 0.869 1.419 -1.131 -0.785 -0.190 2.805
H 0.315 0.497 -0.776 1.135 1.240 0.818
H -0.535 0.155 0.873 2.886 -0.224 1.587
H -0.118 0.280 0.021 2.258 0.772 2.954
H 0.160 -0.329 -0.228 0.208 -1.701 0.881
H -0.654 -0.048 -0.223 1.553 -1.150 -0.206
H -2.144 0.827 1.460 -1.394 -0.149 -0.275
H 0.210 -0.439 0.001 0.949 0.530 -2.184
H 0.456 0.455 -0.627 -0.162 2.714 -2.268
H 1.314 -0.567 -0.975 -1.449 2.168 -1.059
H -0.513 -0.656 -0.214 -1.165 -2.458 -0.929
H 0.152 1.511 -0.629 -1.094 -0.697 -3.482
H 0.981 1.666 0.649 -1.753 -2.436 -3.414

Bond to hydrogen, length, relaxed length, force on H away from its neighbour:
C1–H13 1.165 1.080 -2.268
C1–H14 1.050 1.082 1.252
C2–H15 1.161 1.085 -2.005
C3–H16 1.068 1.095 0.857
C4–H17 1.121 1.087 -0.965
C4–H18 1.078 1.086 0.188
C6–H19 1.089 1.092 0.051
C6–H20 1.101 1.093 -0.482
C7–H21 1.020 1.095 2.691
C8–H22 1.076 1.086 0.238
C9–H23 1.059 1.081 0.848
C9–H24 1.144 1.083 -1.722
C10–H25 1.074 1.087 0.497
C11–H26 1.038 1.082 1.623
C11–H27 1.156 1.082 -2.021

CS[C@@H](O)/C=C/C(=O)CC(C)=O:

Energy above the relaxed shape: 2.050 eV

24
forces, positions
C -0.009 -0.026 0.018 2.369 -3.218 2.304
S -0.009 -0.002 0.003 0.798 -2.609 1.666
C -0.004 0.008 -0.014 1.441 -1.358 0.516
O 0.034 0.029 -0.008 2.177 -1.921 -0.537
C 0.024 0.023 0.061 0.274 -0.526 0.081
C -0.302 -0.009 0.343 -0.065 -0.342 -1.199
C 1.084 0.712 -1.812 -1.184 0.512 -1.639
O 0.475 -0.854 -1.699 -1.336 0.770 -2.817
C -0.171 -5.971 8.129 -2.067 1.315 -0.843
C 0.765 2.630 -0.924 -1.509 2.383 -0.032
C 0.250 1.021 0.449 -1.608 3.603 -0.902
O -0.352 -0.733 -0.205 -0.966 2.387 1.050
H -0.001 0.005 0.002 2.873 -2.446 2.881
H 0.011 0.025 -0.020 2.139 -4.059 2.955
H 0.001 -0.002 -0.004 3.004 -3.554 1.490
H 0.003 0.004 0.002 2.142 -0.731 1.070
H -0.021 -0.032 -0.011 1.645 -2.629 -0.912
H -0.047 -0.016 -0.035 -0.279 -0.048 0.881
H -0.081 0.036 -0.037 0.521 -0.772 -2.000
H 0.453 2.049 -2.555 -2.305 0.418 0.220
H -2.084 0.936 -1.607 -3.050 1.343 -1.117
H 0.020 -0.009 0.024 -1.337 3.356 -1.929
H -0.004 0.017 -0.017 -2.646 3.940 -0.918
H -0.034 0.158 -0.078 -0.975 4.394 -0.512

Bond to hydrogen, length, relaxed length, force on H away from its neighbour:
C1–H13 1.088 1.088 0.004
C1–H14 1.088 1.088 -0.034
C1–H15 1.086 1.086 0.004
C3–H16 1.092 1.092 0.005
O4–H17 0.962 0.962 0.039
C5–H18 1.084 1.084 -0.009
C6–H19 1.082 1.082 -0.031
C9–H20 1.411 1.086 -3.304
C9–H21 1.021 1.088 2.464
C11–H22 1.090 1.090 -0.016
C11–H23 1.091 1.091 0.009
C11–H24 1.086 1.086 0.067